Calculated bond dissociation enthalpies (isolated molecules, 298.15 K, ±0.5 kcal/mol):

CNC1CCOC1S:

| bond | radicals formed | bond dissociation enthalpy (kcal/mol) |
| --- | --- | --- |
| C-N | methyl radical ([CH3]) + [NH]C1CCOC1S | 81.9 |
| C-N | C[NH] + SC1[CH]CCO1 | 80.8 |
| C-S | CNC1[CH]OCC1 + sulfanyl radical ([SH]) | 71.8 |
| C-H | [CH2]NC1CCOC1S + hydrogen atom ([H]) | 92.4 |
| N-H | C[N]C1CCOC1S + hydrogen atom ([H]) | 94.8 |
| C-H | CN[C]1CCOC1S + hydrogen atom ([H]) | 89.9 |
| C-H | CNC1[CH]COC1S + hydrogen atom ([H]) | 98.7 |
| C-H | CNC1C[CH]OC1S + hydrogen atom ([H]) | 95.1 |
| C-H | CNC1CCO[C]1S + hydrogen atom ([H]) | 91.2 |
| S-H | CNC1CCOC1[S] + hydrogen atom ([H]) | 87.3 |

C=CC(OC)OCC=CC(C)=O:

| bond | radicals formed | bond dissociation enthalpy (kcal/mol) |
| --- | --- | --- |
| C-C | vinyl radical ([CH]=C) + CO[CH]OCC=CC(C)=O | 98.5 |
| C-O | C=C[CH]OCC=CC(C)=O + methoxy radical (C[O]) | 74.4 |
| C-O | C=CC([O])OCC=CC(C)=O + methyl radical ([CH3]) | 84.3 |
| C-O | C=C[CH]OC + CC(=O)C=CC[O] | 74.1 |
| C-O | C=CC([O])OC + [CH2]C=CC(C)=O | 67.6 |
| C-C | [CH2]OC(C=C)OC + [CH]=CC(C)=O | 97.8 |
| C-C | [CH]=CCOC(C=C)OC + acetyl radical (C[C]=O) | 96.9 |
| C-C | C=CC(OC)OCC=C[C]=O + methyl radical ([CH3]) | 84.4 |
| C-H | [CH]=CC(OC)OCC=CC(C)=O + hydrogen atom ([H]) | 111.7 |
| C-H | C=[C]C(OC)OCC=CC(C)=O + hydrogen atom ([H]) | 109.9 |
| C-H | C=C[C](OC)OCC=CC(C)=O + hydrogen atom ([H]) | 85.6 |
| C-H | [CH2]OC(C=C)OCC=CC(C)=O + hydrogen atom ([H]) | 97.2 |
| C-H | C=CC(OC)O[CH]C=CC(C)=O + hydrogen atom ([H]) | 76.8 |
| C-H | C=CC(OC)OC[C]=CC(C)=O + hydrogen atom ([H]) | 109.3 |
| C-H | C=CC(OC)OCC=[C]C(C)=O + hydrogen atom ([H]) | 111.3 |
| C-H | [CH2]C(=O)C=CCOC(C=C)OC + hydrogen atom ([H]) | 95.1 |

CS(=O)(=O)c1cc(C=O)[nH]n1:

| bond | radicals formed | bond dissociation enthalpy (kcal/mol) |
| --- | --- | --- |
| C-S | methyl radical ([CH3]) + O=Cc1cc([S](=O)=O)n[nH]1 | 73.7 |
| C-S | C[S](=O)=O + O=Cc1c[c]n[nH]1 | 84.4 |
| C-C | CS(=O)(=O)c1c[c][nH]n1 + formyl radical ([CH]=O) | 106.0 |
| C-H | [CH2]S(=O)(=O)c1cc(C=O)[nH]n1 + hydrogen atom ([H]) | 104.9 |
| C-H | CS(=O)(=O)c1[c]c(C=O)[nH]n1 + hydrogen atom ([H]) | 123.2 |
| C-H | CS(=O)(=O)c1cc([C]=O)[nH]n1 + hydrogen atom ([H]) | 93.0 |
| N-H | CS(=O)(=O)C1=N[N]C(C=O)=C1 + hydrogen atom ([H]) | 113.4 |

CCOC1CCCC(C(=O)c2cc3c([nH]2)CC(NC)C3)C1:

| bond | radicals formed | bond dissociation enthalpy (kcal/mol) |
| --- | --- | --- |
| C-C | methyl radical ([CH3]) + [CH2]OC1CCCC(C(=O)c2cc3c([nH]2)CC(NC)C3)C1 | 85.5 |
| C-O | ethyl radical ([CH2]C) + CNC1Cc2cc(C(=O)C3CCCC([O])C3)[nH]c2C1 | 85.0 |
| C-O | CC[O] + CNC1Cc2cc(C(=O)C3C[CH]CCC3)[nH]c2C1 | 86.0 |
| C-C | CCOC1C[CH]CCC1 + CNC1Cc2cc([C]=O)[nH]c2C1 | 84.6 |
| C-C | CCOC1CCCC([C]=O)C1 + CNC1Cc2c[c][nH]c2C1 | 110.6 |
| C-N | CCOC1CCCC(C(=O)c2cc3c([nH]2)C[CH]C3)C1 + C[NH] | 79.7 |
| C-N | CCOC1CCCC(C(=O)c2cc3c([nH]2)CC([NH])C3)C1 + methyl radical ([CH3]) | 81.0 |
| C-H | [CH2]COC1CCCC(C(=O)c2cc3c([nH]2)CC(NC)C3)C1 + hydrogen atom ([H]) | 102.3 |
| C-H | C[CH]OC1CCCC(C(=O)c2cc3c([nH]2)CC(NC)C3)C1 + hydrogen atom ([H]) | 94.0 |
| C-H | CCO[C]1CCCC(C(=O)c2cc3c([nH]2)CC(NC)C3)C1 + hydrogen atom ([H]) | 95.7 |
| C-H | CCOC1[CH]CCC(C(=O)c2cc3c([nH]2)CC(NC)C3)C1 + hydrogen atom ([H]) | 99.9 |
| C-H | CCOC1C[CH]CC(C(=O)c2cc3c([nH]2)CC(NC)C3)C1 + hydrogen atom ([H]) | 99.2 |
| C-H | CCOC1CC[CH]C(C(=O)c2cc3c([nH]2)CC(NC)C3)C1 + hydrogen atom ([H]) | 99.1 |
| C-H | CCOC1CCC[C](C(=O)c2cc3c([nH]2)CC(NC)C3)C1 + hydrogen atom ([H]) | 90.4 |
| C-H | CCOC1CCCC(C(=O)c2[c]c3c([nH]2)CC(NC)C3)C1 + hydrogen atom ([H]) | 117.7 |
| N-H | CCOC1CCCC(C(=O)C2=CC3=C(CC(NC)C3)[N]2)C1 + hydrogen atom ([H]) | 93.8 |
| C-H | CCOC1CCCC(C(=O)c2cc3c([nH]2)[CH]C(NC)C3)C1 + hydrogen atom ([H]) | 83.1 |
| C-H | CCOC1CCCC(C(=O)c2cc3c([nH]2)C[C](NC)C3)C1 + hydrogen atom ([H]) | 89.5 |
| N-H | CCOC1CCCC(C(=O)c2cc3c([nH]2)CC([N]C)C3)C1 + hydrogen atom ([H]) | 94.7 |
| C-H | [CH2]NC1Cc2cc(C(=O)C3CCCC(OCC)C3)[nH]c2C1 + hydrogen atom ([H]) | 93.3 |
| C-H | CCOC1CCCC(C(=O)c2cc3c([nH]2)CC(NC)[CH]3)C1 + hydrogen atom ([H]) | 87.9 |
| C-H | CCOC1[CH]C(C(=O)c2cc3c([nH]2)CC(NC)C3)CCC1 + hydrogen atom ([H]) | 100.2 |